**Calculated electron affinities of radicals (gas phase, 298.15 K, ±0.5 kcal/mol)**

radical               anion                  electron affinity (kcal/mol)
[CH2]C(=O)C=CCC#N     [CH2-]C(=O)C=CCC#N     55.9
CC(=O)C=C[CH]C#N      CC(=O)C=C[CH-]C#N      60.1
O=C([CH]O)ON=CF       O=C([CH-]O)ON=CF       36.6
[O]CC(=O)ON=CF        O=C(C[O-])ON=CF        57.4
CCC=Cc1cccc(C[NH])c1  CCC=Cc1cccc(C[NH-])c1  24.3